## Computed effects of one substituent (isolated molecules, 298.15 K, ±0.5 kcal/mol)

### Bond dissociation enthalpy

substituent	molecule	product	bond dissociation enthalpy (kcal/mol)
nitro	O=[N+]([O-])CCC(Cl)[N+](=O)[O-]	[CH2][N+](=O)[O-] + [CH2]C(Cl)[N+](=O)[O-]	89.1
phenoxy	O=[N+]([O-])C(Cl)CCOc1ccccc1	[CH2]C(Cl)[N+](=O)[O-] + [CH2]Oc1ccccc1	89.5
trifluoromethoxy	O=[N+]([O-])C(Cl)CCOC(F)(F)F	[CH2]C(Cl)[N+](=O)[O-] + [CH2]OC(F)(F)F	91.2
4-(trifluoromethyl)phenyl	O=[N+]([O-])C(Cl)CCc1ccc(C(F)(F)F)cc1	[CH2]C(Cl)[N+](=O)[O-] + [CH2]c1ccc(C(F)(F)F)cc1	79.5
chloromethyl	O=[N+]([O-])C(Cl)CCCCl	[CH2]C(Cl)[N+](=O)[O-] + [CH2]CCl	90.9
H	CCC(Cl)[N+](=O)[O-]	[CH3] + [CH2]C(Cl)[N+](=O)[O-]	91.7
cyano	N#CCCC(Cl)[N+](=O)[O-]	[CH2]C#N + [CH2]C(Cl)[N+](=O)[O-]	82.5

### Proton affinity

substituent	molecule	product	proton affinity (kcal/mol)
aminomethyl	CC(=O)Nc1cnc(CN)cn1	CC(=O)Nc1c[nH+]c(CN)cn1	228.9
benzyl	CC(=O)Nc1cnc(Cc2ccccc2)cn1	CC(=O)Nc1c[nH+]c(Cc2ccccc2)cn1	226.8
tert-butyl	CC(=O)Nc1cnc(C(C)(C)C)cn1	CC(=O)Nc1c[nH+]c(C(C)(C)C)cn1	224.5
acetoxy	CC(=O)Nc1cnc(OC(C)=O)cn1	CC(=O)Nc1c[nH+]c(OC(C)=O)cn1	220.0
phenyl	CC(=O)Nc1cnc(-c2ccccc2)cn1	CC(=O)Nc1c[nH+]c(-c2ccccc2)cn1	223.8
methylthio	CSc1cnc(NC(C)=O)cn1	CSc1cnc(NC(C)=O)c[nH+]1	219.0
isopropyl	CC(=O)Nc1cnc(C(C)C)cn1	CC(=O)Nc1c[nH+]c(C(C)C)cn1	223.0
hydroxymethyl	CC(=O)Nc1cnc(CO)cn1	CC(=O)Nc1c[nH+]c(CO)cn1	223.5
methylsulfonyl	CC(=O)Nc1cnc(S(C)(=O)=O)cn1	CC(=O)Nc1c[nH+]c(S(C)(=O)=O)cn1	211.8
cyclopropyl	CC(=O)Nc1cnc(C2CC2)cn1	CC(=O)Nc1c[nH+]c(C2CC2)cn1	222.1
dimethylamino	CC(=O)Nc1cnc(N(C)C)cn1	CC(=O)Nc1c[nH+]c(N(C)C)cn1	227.1
amino	CC(=O)Nc1cnc(N)cn1	CC(=O)Nc1c[nH+]c(N)cn1	220.8
mercapto	CC(=O)Nc1cnc(S)cn1	CC(=O)Nc1c[nH+]c(S)cn1	215.6
ethyl	CCc1cnc(NC(C)=O)cn1	CCc1cnc(NC(C)=O)c[nH+]1	222.1
carbamoyl	CC(=O)Nc1cnc(C(N)=O)cn1	CC(=O)Nc1c[nH+]c(C(N)=O)cn1	216.4
bromo	CC(=O)Nc1cnc(Br)cn1	CC(=O)Nc1c[nH+]c(Br)cn1	212.3
fluoro	CC(=O)Nc1cnc(F)cn1	CC(=O)Nc1c[nH+]c(F)cn1	206.3
methoxycarbonyl	COC(=O)c1cnc(NC(C)=O)cn1	COC(=O)c1cnc(NC(C)=O)c[nH+]1	221.3
vinyl	C=Cc1cnc(NC(C)=O)cn1	C=Cc1cnc(NC(C)=O)c[nH+]1	220.4
methoxy	COc1cnc(NC(C)=O)cn1	COc1cnc(NC(C)=O)c[nH+]1	217.4

substituent	molecule	product	proton affinity (kcal/mol)
bromo	O=C(O)CNS(=O)(=O)CBr	O=C(O)CNS(=O)(=[OH+])CBr	196.5
carbamoyl	NC(=O)CS(=O)(=O)NCC(=O)O	NC(=O)CS(=O)(=[OH+])NCC(=O)O	205.0
carboxy	O=C(O)CNS(=O)(=O)CC(=O)O	O=C(O)CNS(=O)(=[OH+])CC(=O)O	201.0
ethyl	CCCS(=O)(=O)NCC(=O)O	CCCS(=O)(=[OH+])NCC(=O)O	203.2
vinyl	C=CCS(=O)(=O)NCC(=O)O	C=CCS(=O)(=[OH+])NCC(=O)O	199.9
methyl	CCS(=O)(=O)NCC(=O)O	CCS(=O)(=[OH+])NCC(=O)O	202.2
hydroxymethyl	O=C(O)CNS(=O)(=O)CCO	O=C(O)CNS(=O)(=[OH+])CCO	200.1
methoxy	COCS(=O)(=O)NCC(=O)O	COCS(=O)(=[OH+])NCC(=O)O	199.7
cyano	N#CCS(=O)(=O)NCC(=O)O	N#CCS(=O)(=[OH+])NCC(=O)O	187.2
ethynyl	C#CCS(=O)(=O)NCC(=O)O	C#CCS(=O)(=[OH+])NCC(=O)O	199.5
tert-butyl	CC(C)(C)CS(=O)(=O)NCC(=O)O	CC(C)(C)CS(=O)(=[OH+])NCC(=O)O	204.7
methoxycarbonyl	COC(=O)CS(=O)(=O)NCC(=O)O	COC(=O)CS(=O)(=[OH+])NCC(=O)O	198.2
cyclopropyl	O=C(O)CNS(=O)(=O)CC1CC1	O=C(O)CNS(=O)(=[OH+])CC1CC1	205.3
acetyl	CC(=O)CS(=O)(=O)NCC(=O)O	CC(=O)CS(=O)(=[OH+])NCC(=O)O	203.6
trifluoromethyl	O=C(O)CNS(=O)(=O)CC(F)(F)F	O=C(O)CNS(=O)(=[OH+])CC(F)(F)F	193.0
methylsulfonyl	CS(=O)(=O)CS(=O)(=O)NCC(=O)O	CS(=O)(=O)CS(=O)(=[OH+])NCC(=O)O	196.6
benzyl	O=C(O)CNS(=O)(=O)CCc1ccccc1	O=C(O)CNS(=O)(=[OH+])CCc1ccccc1	206.4
isopropyl	CC(C)CS(=O)(=O)NCC(=O)O	CC(C)CS(=O)(=[OH+])NCC(=O)O	203.6
amino	NCS(=O)(=O)NCC(=O)O	NCS(=O)(=[OH+])NCC(=O)O	201.2
formyl	O=CCS(=O)(=O)NCC(=O)O	O=CCS(=O)(=[OH+])NCC(=O)O	199.6